**Computed reaction energies (gas phase, 298.15 K, from a machine-learned potential, ±3 kJ/mol)**

| reaction | type | heat of reaction (kJ/mol) |
| --- | --- | --- |
| CCc1nc(CO)co1 → CCc1nc(C=O)co1 + [H][H] | loss of hydrogen from the alcohol | 68.7 |
| CCc1nc(CO)co1 + ClCl → CC(Cl)c1nc(CO)co1 + Cl | chlorination of a saturated carbon | -115.2 |
| CCc1nc(CO)co1 + ClCl → OCc1coc(CCCl)n1 + Cl | chlorination of a saturated carbon | -114.4 |
| CCc1nc(CO)co1 + ClCl → CCc1nc(CO)c(Cl)o1 + Cl | chlorination of the aromatic ring | -107.6 |
| CCc1nc(CO)co1 + C → CCc1nc(C)co1 + CO | exchange of groups with methane | 19.4 |
| CCc1nc(CO)co1 + O[N+](=O)[O-] → CCc1nc(CO)c([N+](=O)[O-])o1 + O | nitration of the aromatic ring with nitric acid | -102.0 |
| CCc1nc(Cc2ccccc2)co1 + ClCl → ClCCc1nc(Cc2ccccc2)co1 + Cl | chlorination of a saturated carbon | -116.1 |
| CCc1nc(Cc2ccccc2)co1 + ClCl → CCc1nc(Cc2cccc(Cl)c2)co1 + Cl | chlorination of the aromatic ring | -121.4 |
| CCc1nc(Cc2ccccc2)co1 + ClCl → CC(Cl)c1nc(Cc2ccccc2)co1 + Cl | chlorination of a saturated carbon | -112.9 |
| CCc1nc(Cc2ccccc2)co1 + C → CCc1nc(C)co1 + Cc1ccccc1 | exchange of groups with methane | 11.4 |
| CCc1nc(Cc2ccccc2)co1 + O[N+](=O)[O-] → CCc1nc(Cc2cccc([N+](=O)[O-])c2)co1 + O | nitration of the aromatic ring with nitric acid | -127.9 |
| CCc1nc(Cc2ccccc2)co1 + O[N+](=O)[O-] → CCc1nc(Cc2ccccc2[N+](=O)[O-])co1 + O | nitration of the aromatic ring with nitric acid | -120.1 |
| CCc1nc(Cc2ccccc2)co1 + C → CC + Cc1nc(Cc2ccccc2)co1 | exchange of groups with methane | 9.3 |
| CCc1nc(Cc2ccccc2)co1 + ClCl → CCc1nc(Cc2ccccc2Cl)co1 + Cl | chlorination of the aromatic ring | -124.5 |
| CCc1nc(Cl)co1 + ClCl → CCc1nc(Cl)c(Cl)o1 + Cl | chlorination of the aromatic ring | -104.6 |
| CCc1nc(Cl)co1 + C → CC + Cc1nc(Cl)co1 | exchange of groups with methane | 9.4 |
| CCc1nc(Cl)co1 + O[N+](=O)[O-] → CCc1nc(Cl)c([N+](=O)[O-])o1 + O | nitration of the aromatic ring with nitric acid | -88.6 |
| CCc1nc(Cl)co1 + ClCl → ClCCc1nc(Cl)co1 + Cl | chlorination of a saturated carbon | -115.7 |
| CCc1nc(Cl)co1 + ClCl → CC(Cl)c1nc(Cl)co1 + Cl | chlorination of a saturated carbon | -114.3 |
| CCc1nc(F)co1 + ClCl → CC(Cl)c1nc(F)co1 + Cl | chlorination of a saturated carbon | -114.3 |
| CCc1nc(F)co1 + C → CC + Cc1nc(F)co1 | exchange of groups with methane | 9.3 |
| CCc1nc(F)co1 + ClCl → CCc1nc(F)c(Cl)o1 + Cl | chlorination of the aromatic ring | -100.7 |
| CCc1nc(F)co1 + ClCl → Fc1coc(CCCl)n1 + Cl | chlorination of a saturated carbon | -115.5 |
| CCc1nc(F)co1 + O[N+](=O)[O-] → CCc1nc(F)c([N+](=O)[O-])o1 + O | nitration of the aromatic ring with nitric acid | -90.0 |
| CCc1nc(N)co1 + ClCl → CC(Cl)c1nc(N)co1 + Cl | chlorination of a saturated carbon | -117.2 |
| CCc1nc(N)co1 + O[N+](=O)[O-] → CCc1nc(N)c([N+](=O)[O-])o1 + O | nitration of the aromatic ring with nitric acid | -132.5 |
| CCc1nc(N)co1 + ClCl → CCc1nc(N)c(Cl)o1 + Cl | chlorination of the aromatic ring | -110.1 |
| CCc1nc(N)co1 + ClCl → Nc1coc(CCCl)n1 + Cl | chlorination of a saturated carbon | -116.4 |
| CCc1nc(N)co1 + C → CC + Cc1nc(N)co1 | exchange of groups with methane | 9.2 |
| CCc1nc(OC(C)=O)co1 + O[N+](=O)[O-] → CCc1nc(OC(C)=O)c([N+](=O)[O-])o1 + O | nitration of the aromatic ring with nitric acid | -91.4 |
| CCc1nc(OC(C)=O)co1 + ClCl → CC(=O)Oc1coc(CCCl)n1 + Cl | chlorination of a saturated carbon | -114.4 |
| CCc1nc(OC(C)=O)co1 + C → CC + CCc1nc(OC=O)co1 | exchange of groups with methane | 44.3 |
| CCc1nc(OC(C)=O)co1 + ClCl → CCc1nc(OC(C)=O)c(Cl)o1 + Cl | chlorination of the aromatic ring | -96.3 |
| CCc1nc(OC(C)=O)co1 + C → CC + CC(=O)Oc1coc(C)n1 | exchange of groups with methane | 10.3 |
| CCc1nc(OC(C)=O)co1 + O → CC(=O)O + CCc1nc(O)co1 | hydrolysis of the C(=O)-O bond | -7.5 |
| CCc1nc(OC(C)=O)co1 + ClCl → CCc1nc(OC(=O)CCl)co1 + Cl | chlorination of a saturated carbon | -93.0 |
| CCc1nc(S(C)(=O)=O)co1 + C → CC + Cc1nc(S(C)(=O)=O)co1 | exchange of groups with methane | 11.0 |
| CCc1nc(S(C)(=O)=O)co1 + ClCl → CS(=O)(=O)c1coc(CCCl)n1 + Cl | chlorination of a saturated carbon | -112.8 |
| CCc1nc(S(C)(=O)=O)co1 + ClCl → CC(Cl)c1nc(S(C)(=O)=O)co1 + Cl | chlorination of a saturated carbon | -112.0 |
| CCc1nc(S(C)(=O)=O)co1 + O[N+](=O)[O-] → CCc1nc(S(C)(=O)=O)c([N+](=O)[O-])o1 + O | nitration of the aromatic ring with nitric acid | -66.3 |
| CCc1nc(S(C)(=O)=O)co1 + ClCl → CCc1nc(S(C)(=O)=O)c(Cl)o1 + Cl | chlorination of the aromatic ring | -96.5 |
| CCc1nc(S)co1 + O[N+](=O)[O-] → CCc1nc(S)c([N+](=O)[O-])o1 + O | nitration of the aromatic ring with nitric acid | -109.1 |
| CCc1nc(S)co1 + ClCl → Sc1coc(CCCl)n1 + Cl | chlorination of a saturated carbon | -115.3 |
| CCc1nc(S)co1 + ClCl → CCc1nc(S)c(Cl)o1 + Cl | chlorination of the aromatic ring | -106.6 |
| CCc1nc(S)co1 + ClCl → CC(Cl)c1nc(S)co1 + Cl | chlorination of a saturated carbon | -115.3 |
| CCc1nc(SC)co1 + ClCl → CSc1coc(CCCl)n1 + Cl | chlorination of a saturated carbon | -114.5 |
| CCc1nc(SC)co1 + O[N+](=O)[O-] → CCc1nc(SC)c([N+](=O)[O-])o1 + O | nitration of the aromatic ring with nitric acid | -107.0 |
| CCc1nc(SC)co1 + ClCl → CCc1nc(SCCl)co1 + Cl | chlorination of a saturated carbon | -113.3 |
| CCc1nc(SC)co1 + ClCl → CCc1nc(SC)c(Cl)o1 + Cl | chlorination of the aromatic ring | -106.6 |
| CCc1nc(SC)co1 + C → CC + CSc1coc(C)n1 | exchange of groups with methane | 10.6 |
| CCc1nc(SC)co1 + OO → CCc1nc(S(C)=O)co1 + O | oxidation of the sulfur atom with hydrogen peroxide | -205.7 |
| CCc1ncco1 + C → CC + Cc1ncco1 | exchange of groups with methane | 9.1 |
| CCc1ncco1 + ClCl → CC(Cl)c1ncco1 + Cl | chlorination of a saturated carbon | -116.1 |
| CCc1ncco1 + ClCl → ClCCc1ncco1 + Cl | chlorination of a saturated carbon | -117.4 |
| CCc1ncco1 + ClCl → CCc1nc(Cl)co1 + Cl | chlorination of the aromatic ring | -111.3 |
| CCc1ncco1 + O[N+](=O)[O-] → CCc1nc([N+](=O)[O-])co1 + O | nitration of the aromatic ring with nitric acid | -107.7 |
| CCc1ncco1 + O[N+](=O)[O-] → CCc1ncc([N+](=O)[O-])o1 + O | nitration of the aromatic ring with nitric acid | -98.3 |
| CCc1ncco1 + ClCl → CCc1ncc(Cl)o1 + Cl | chlorination of the aromatic ring | -106.7 |
| CN(C)c1coc(-c2ccccc2)n1 + ClCl → CN(C)c1coc(-c2ccccc2Cl)n1 + Cl | chlorination of the aromatic ring | -104.3 |
| CN(C)c1coc(-c2ccccc2)n1 + ClCl → CN(CCl)c1coc(-c2ccccc2)n1 + Cl | chlorination of a saturated carbon | -139.5 |
| CN(C)c1coc(-c2ccccc2)n1 + O[N+](=O)[O-] → CN(C)c1coc(-c2cccc([N+](=O)[O-])c2)n1 + O | nitration of the aromatic ring with nitric acid | -125.8 |
| CN(C)c1coc(-c2ccccc2)n1 + O[N+](=O)[O-] → CN(C)c1coc(-c2ccc([N+](=O)[O-])cc2)n1 + O | nitration of the aromatic ring with nitric acid | -126.8 |
| CN(C)c1coc(-c2ccccc2)n1 + ClCl → CN(C)c1nc(-c2ccccc2)oc1Cl + Cl | chlorination of the aromatic ring | -97.8 |
| CN(C)c1coc(Br)n1 + O[N+](=O)[O-] → CN(C)c1nc(Br)oc1[N+](=O)[O-] + O | nitration of the aromatic ring with nitric acid | -95.6 |
| CN(C)c1coc(Br)n1 + ClCl → CN(C)c1nc(Br)oc1Cl + Cl | chlorination of the aromatic ring | -95.7 |
| CN(C)c1coc(Br)n1 + Cl → CN(C)c1coc(Cl)n1 + Br | exchange of bromine for chlorine | 1.9 |
| CN(C)c1coc(Br)n1 + ClCl → CN(CCl)c1coc(Br)n1 + Cl | chlorination of a saturated carbon | -137.6 |